**Computed geometry (gas phase, Å, at the energy minimum)**

15
C6H7ClO
C 0.44 -0.40 -2.72
C -0.99 0.49 0.61
H -1.92 0.40 1.18
C 0.73 -0.59 -1.57
H 1.75 -0.03 0.18
Cl -1.21 -2.18 0.43
H 0.17 -0.88 1.78
C -0.16 -0.77 0.76
H 0.19 -0.24 -3.74
C -0.29 1.73 1.11
O 0.79 1.73 1.65
C 1.06 -0.81 -0.16
H -1.28 0.65 -0.43
H 1.56 -1.77 -0.04
H -0.84 2.67 0.96

Structure: C#CC[C@H](Cl)CC=O

21
C7H12ClN
H 2.81 -0.89 -0.85
H -1.27 -1.39 0.35
H 1.97 0.50 -0.14
H -1.54 1.73 -0.58
H -0.86 -0.37 -1.04
H 1.20 -1.57 0.85
C 0.83 -1.29 -0.13
H 0.27 -0.45 2.48
H -1.50 -0.30 2.48
C -0.55 -0.65 -0.03
C -1.61 1.43 0.46
C -0.56 0.21 2.21
C 1.86 -0.37 -0.79
N -0.51 0.54 0.80
H -2.59 0.97 0.63
H -0.48 1.11 2.81
H -1.55 2.33 1.08
H 0.83 0.77 -4.19
C 1.12 0.45 -3.22
Cl 0.67 -2.82 -1.05
C 1.46 0.08 -2.12

Structure: C#CC[C@H](Cl)CN(C)C

26
C12H13Cl
H -1.20 3.30 0.37
H 0.60 -1.23 1.15
H 1.57 -4.73 0.17
H 0.21 3.50 3.12
C -1.33 1.23 -0.14
C -0.84 -0.06 0.06
H -2.45 -1.08 -0.90
C 0.80 3.31 2.22
C 0.74 0.85 1.66
H -1.16 -2.40 -2.48
H 0.78 4.22 1.62
H 1.27 -0.85 -1.49
C 0.81 -1.74 -1.92
H 1.55 0.69 2.36
C -0.70 -1.53 -2.03
H -2.14 1.38 -0.84
C 0.25 2.14 1.46
C -1.39 -1.23 -0.70
C 1.12 -2.91 -1.10
C -0.80 2.31 0.55
C 0.20 -0.23 0.97
H -1.30 -2.14 -0.10
C 1.35 -3.88 -0.42
H 1.83 3.13 2.53
H 1.22 -1.87 -2.92
Cl -0.98 -0.19 -3.20

Structure: C#CC[C@H](Cl)Cc1ccc(C)cc1

20
C9H9ClS
S -1.03 2.32 0.72
H -1.60 1.91 -2.80
H -1.50 3.89 -1.08
H -1.16 -0.28 2.15
H 2.80 -0.73 0.65
C -0.61 -0.41 1.22
H 0.84 -3.81 -1.49
Cl 1.19 -1.68 2.79
C 1.11 -2.92 -0.98
H 1.66 0.17 -0.35
C -0.95 0.67 0.24
C 1.42 -1.91 -0.39
C -1.17 0.55 -1.11
H -0.89 -1.38 0.80
C -1.40 1.80 -1.74
C -1.36 2.84 -0.87
C 1.76 -0.69 0.32
H 1.18 0.51 1.99
H -1.15 -0.41 -1.61
C 0.88 -0.43 1.54

Structure: C#CC[C@H](Cl)Cc1cccs1